Computed conformers (gas phase, atoms numbered as in the SMILES, hydrogens last, from a machine-learned potential, ±0.4 kJ/mol)

**C=C[C@@H](S/C=C/c1ccc(Cl)cc1)S(C)(=O)=O**

conformer	shape	ΔE (kJ/mol)
1	C1-C2-C3-S4 3°; C2-C3-S4-C5 -158°; C3-S4-C5-C6 141°; C5-C6-C7-C8 170°; C2-C3-S14-C15 -66°	0.0
2	C1-C2-C3-S4 144°; C2-C3-S4-C5 -162°; C3-S4-C5-C6 139°; C5-C6-C7-C8 -7°; C2-C3-S14-C15 -57°	4.1
3	C1-C2-C3-S4 117°; C2-C3-S4-C5 50°; C3-S4-C5-C6 -140°; C5-C6-C7-C8 -173°; C2-C3-S14-C15 57°	5.3
4	C1-C2-C3-S4 123°; C2-C3-S4-C5 -159°; C3-S4-C5-C6 137°; C5-C6-C7-C8 -13°; C2-C3-S14-C15 66°	5.5
5	C1-C2-C3-S4 -113°; C2-C3-S4-C5 61°; C3-S4-C5-C6 170°; C5-C6-C7-C8 20°; C2-C3-S14-C15 178°	9.4

**C=C[C@@H](S/C=C\c1ccc(Cl)cc1)S(C)(=O)=O**

conformer	shape	ΔE (kJ/mol)
1	C1-C2-C3-S4 -4°; C2-C3-S4-C5 -164°; C3-S4-C5-C6 -166°; C5-C6-C7-C8 150°; C2-C3-S14-C15 -70°	0.0
2	C1-C2-C3-S4 126°; C2-C3-S4-C5 64°; C3-S4-C5-C6 172°; C5-C6-C7-C8 23°; C2-C3-S14-C15 -171°	3.2
3	C1-C2-C3-S4 124°; C2-C3-S4-C5 65°; C3-S4-C5-C6 169°; C5-C6-C7-C8 27°; C2-C3-S14-C15 -171°	3.3
4	C1-C2-C3-S4 115°; C2-C3-S4-C5 49°; C3-S4-C5-C6 111°; C5-C6-C7-C8 52°; C2-C3-S14-C15 -176°	7.1
5	C1-C2-C3-S4 121°; C2-C3-S4-C5 -167°; C3-S4-C5-C6 -148°; C5-C6-C7-C8 -142°; C2-C3-S14-C15 59°	9.1